Reaction energies, calculated (gas phase, 298.15 K, ±0.8 kcal/mol)

reaction: type, heat of reaction (kcal/mol), Gibbs energy of reaction (kcal/mol)
CCC1CCCCC1c1ccccc1 + ClCl (chlorine) → CCC1CCCCC1(Cl)c1ccccc1 + Cl (hydrogen chloride): chlorination of a saturated carbon, -30.3, -29.0
CCC1CCCCC1c1ccccc1 + O[N+](=O)[O-] (nitric acid) → CCC1CCCCC1c1ccccc1[N+](=O)[O-] + O (water): nitration of the aromatic ring with nitric acid, -28.0, -26.3
O=[N+]([O-])c1ccnc([N+](=O)[O-])n1 + 3 [H][H] (hydrogen) → Nc1ccnc([N+](=O)[O-])n1 + 2 O (water): reduction of the nitro group with hydrogen, -127.5, -124.3
O=[N+]([O-])c1ccnc([N+](=O)[O-])n1 + O[N+](=O)[O-] (nitric acid) → O=[N+]([O-])c1ncc([N+](=O)[O-])c([N+](=O)[O-])n1 + O (water): nitration of the aromatic ring with nitric acid, -15.3, -14.1
CSCOC(=O)C(O)CN + OO (hydrogen peroxide) → CS(=O)COC(=O)C(O)CN + O (water): oxidation of the sulfur atom with hydrogen peroxide, -52.3, -49.5
CSCOC(=O)C(O)CN + ClCl (chlorine) → CSCOC(=O)C(O)C(N)Cl + Cl (hydrogen chloride): chlorination of a saturated carbon, -34.8, -33.4
CS(=O)(=O)c1ccc(C(=O)OC2CCOC2)nc1 + O[N+](=O)[O-] (nitric acid) → CS(=O)(=O)c1cnc(C(=O)OC2CCOC2)c([N+](=O)[O-])c1 + O (water): nitration of the aromatic ring with nitric acid, -20.8, -19.0
CS(=O)(=O)c1ccc(C(=O)OC2CCOC2)nc1 + C (methane) → Cc1ccc(S(C)(=O)=O)cn1 + O=COC1CCOC1: exchange of groups with methane, 4.7, 1.1